## Computed conformers (gas phase, atoms numbered as in the SMILES, hydrogens last, from a machine-learned potential, ±0.1 kcal/mol)

### OC(O)COC(F)(F)F

{"conformer": "1", "shape": "H10-O1-C2-O3 51°; O1-C2-O3-H12 68°; O1-C2-C4-O5 -70°; C2-C4-O5-C6 -176°; C4-O5-C6-F7 -180°", "delta_e_kcal_per_mol": 0.00}
{"conformer": "2", "shape": "H10-O1-C2-O3 -68°; O1-C2-O3-H12 -51°; O1-C2-C4-O5 -52°; C2-C4-O5-C6 -175°; C4-O5-C6-F7 -58°", "delta_e_kcal_per_mol": 0.03}
{"conformer": "3", "shape": "H10-O1-C2-O3 -74°; O1-C2-O3-H12 73°; O1-C2-C4-O5 -63°; C2-C4-O5-C6 -180°; C4-O5-C6-F7 60°", "delta_e_kcal_per_mol": 0.96}
{"conformer": "4", "shape": "H10-O1-C2-O3 -61°; O1-C2-O3-H12 -58°; O1-C2-C4-O5 61°; C2-C4-O5-C6 180°; C4-O5-C6-F7 60°", "delta_e_kcal_per_mol": 0.98}
{"conformer": "5", "shape": "H10-O1-C2-O3 -49°; O1-C2-O3-H12 -69°; O1-C2-C4-O5 169°; C2-C4-O5-C6 176°; C4-O5-C6-F7 59°", "delta_e_kcal_per_mol": 1.11}

14
OC(O)COC(F)(F)F conformer 1, 0.00 kcal/mol
O 0.75 0.75 -1.90
C 0.48 1.27 -0.63
O -0.76 1.91 -0.57
C 0.58 0.12 0.35
O -0.55 -0.72 0.10
C -0.69 -1.75 0.94
F -1.76 -2.43 0.59
F -0.84 -1.36 2.21
F 0.37 -2.57 0.92
H 0.61 1.45 -2.54
H 1.21 2.03 -0.36
H -1.43 1.22 -0.67
H 0.54 0.51 1.37
H 1.50 -0.43 0.19

14
OC(O)COC(F)(F)F conformer 2, 0.03 kcal/mol
O -1.24 -1.73 -0.39
C -1.45 -0.39 -0.06
O -1.68 -0.21 1.31
C -0.26 0.48 -0.43
O 0.89 -0.14 0.16
C 2.03 0.54 0.04
F 2.35 0.78 -1.24
F 3.00 -0.17 0.58
F 1.98 1.73 0.64
H -0.40 -1.99 0.01
H -2.31 -0.07 -0.65
H -2.37 -0.82 1.57
H -0.39 1.48 -0.02
H -0.14 0.51 -1.51

14
OC(O)COC(F)(F)F conformer 3, 0.96 kcal/mol
O 0.31 -1.17 -1.90
C -0.65 -1.17 -0.88
O -0.48 -2.20 0.04
C -0.70 0.18 -0.18
O 0.61 0.33 0.42
C 0.79 1.47 1.10
F -0.06 1.60 2.12
F 2.02 1.46 1.58
F 0.64 2.55 0.33
H 1.14 -0.85 -1.53
H -1.60 -1.35 -1.37
H 0.28 -2.00 0.59
H -0.86 0.98 -0.90
H -1.46 0.18 0.59

14
OC(O)COC(F)(F)F conformer 4, 0.98 kcal/mol
O 1.78 0.73 -0.96
C 0.88 1.10 0.04
O 0.39 2.40 -0.14
C -0.37 0.24 0.07
O 0.06 -1.10 0.34
C -0.92 -2.00 0.40
F -1.62 -2.08 -0.74
F -0.38 -3.18 0.64
F -1.80 -1.74 1.37
H 1.32 0.77 -1.80
H 1.43 0.99 0.97
H 1.15 3.00 -0.14
H -1.04 0.58 0.85
H -0.88 0.29 -0.89

### FC(F)[C@H](c1ccc[nH]1)n1ccnc1

{"conformer": "1", "shape": "F1-C2-C4-C5 -61°; C2-C4-C5-C6 -137°; C2-C4-N10-C11 66°", "delta_e_kcal_per_mol": 0.00}
{"conformer": "2", "shape": "F1-C2-C4-C5 67°; C2-C4-C5-C6 -2°; C2-C4-N10-C11 82°", "delta_e_kcal_per_mol": 0.33}
{"conformer": "3", "shape": "F1-C2-C4-C5 -178°; C2-C4-C5-C6 -133°; C2-C4-N10-C11 -109°", "delta_e_kcal_per_mol": 0.55}
{"conformer": "4", "shape": "F1-C2-C4-C5 -179°; C2-C4-C5-C6 75°; C2-C4-N10-C11 52°", "delta_e_kcal_per_mol": 0.78}
{"conformer": "5", "shape": "F1-C2-C4-C5 62°; C2-C4-C5-C6 103°; C2-C4-N10-C11 -165°", "delta_e_kcal_per_mol": 1.19}

### C=C[C@H](N/C=C/C(C)C)C(N)=O

{"conformer": "1", "shape": "C1-C2-C3-N4 -131°; C2-C3-N4-C5 86°; C3-N4-C5-C6 -16°; C5-C6-C7-C8 -120°; C2-C3-C10-N11 -43°; hydrogen bond N4-H···O12 2.08 Å", "delta_e_kcal_per_mol": 0.00}
{"conformer": "2", "shape": "C1-C2-C3-N4 11°; C2-C3-N4-C5 163°; C3-N4-C5-C6 17°; C5-C6-C7-C8 -114°; C2-C3-C10-N11 96°", "delta_e_kcal_per_mol": 0.26}
{"conformer": "3", "shape": "C1-C2-C3-N4 -127°; C2-C3-N4-C5 77°; C3-N4-C5-C6 145°; C5-C6-C7-C8 -114°; C2-C3-C10-N11 -38°", "delta_e_kcal_per_mol": 1.69}
{"conformer": "4", "shape": "C1-C2-C3-N4 -16°; C2-C3-N4-C5 -55°; C3-N4-C5-C6 154°; C5-C6-C7-C8 119°; C2-C3-C10-N11 152°", "delta_e_kcal_per_mol": 2.61}
{"conformer": "5", "shape": "C1-C2-C3-N4 -15°; C2-C3-N4-C5 -60°; C3-N4-C5-C6 -14°; C5-C6-C7-C8 -4°; C2-C3-C10-N11 163°", "delta_e_kcal_per_mol": 2.72}

### C=C[C@H](N/C=C\C(C)C)C(N)=O

{"conformer": "1", "shape": "C1-C2-C3-N4 -127°; C2-C3-N4-C5 77°; C3-N4-C5-C6 148°; C5-C6-C7-C8 112°; C2-C3-C10-N11 -39°; hydrogen bond N4-H···O12 2.13 Å", "delta_e_kcal_per_mol": 0.00}
{"conformer": "2", "shape": "C1-C2-C3-N4 9°; C2-C3-N4-C5 165°; C3-N4-C5-C6 -146°; C5-C6-C7-C8 -114°; C2-C3-C10-N11 100°", "delta_e_kcal_per_mol": 0.56}
{"conformer": "3", "shape": "C1-C2-C3-N4 14°; C2-C3-N4-C5 78°; C3-N4-C5-C6 152°; C5-C6-C7-C8 -118°; C2-C3-C10-N11 -29°; hydrogen bond N4-H···O12 2.12 Å", "delta_e_kcal_per_mol": 1.81}
{"conformer": "4", "shape": "C1-C2-C3-N4 -135°; C2-C3-N4-C5 60°; C3-N4-C5-C6 144°; C5-C6-C7-C8 119°; C2-C3-C10-N11 90°", "delta_e_kcal_per_mol": 1.93}
{"conformer": "5", "shape": "C1-C2-C3-N4 -110°; C2-C3-N4-C5 -58°; C3-N4-C5-C6 146°; C5-C6-C7-C8 -92°; C2-C3-C10-N11 165°", "delta_e_kcal_per_mol": 1.98}

### C#CCN(C=O)CN(C)C

{"conformer": "1", "shape": "C2-C3-N4-C5 119°; C3-N4-C5-O6 -1°; C3-N4-C7-N8 -66°; N4-C7-N8-C9 166°", "delta_e_kcal_per_mol": 0.00}
{"conformer": "2", "shape": "C2-C3-N4-C5 110°; C3-N4-C5-O6 178°; C3-N4-C7-N8 -68°; N4-C7-N8-C9 -73°", "delta_e_kcal_per_mol": 0.72}
{"conformer": "3", "shape": "C2-C3-N4-C5 -134°; C3-N4-C5-O6 -2°; C3-N4-C7-N8 83°; N4-C7-N8-C9 62°", "delta_e_kcal_per_mol": 1.43}
{"conformer": "4", "shape": "C2-C3-N4-C5 -83°; C3-N4-C5-O6 -2°; C3-N4-C7-N8 -61°; N4-C7-N8-C9 -68°", "delta_e_kcal_per_mol": 1.62}
{"conformer": "5", "shape": "C2-C3-N4-C5 -79°; C3-N4-C5-O6 1°; C3-N4-C7-N8 -80°; N4-C7-N8-C9 73°", "delta_e_kcal_per_mol": 2.27}

### C/N=C(/CCc1ccccc1)SC

{"conformer": "1", "shape": "N2-C3-C4-C5 71°; C3-C4-C5-C6 69°; C4-C5-C6-C7 -85°; N2-C3-S12-C13 -172°", "delta_e_kcal_per_mol": 0.00}
{"conformer": "2", "shape": "N2-C3-C4-C5 122°; C3-C4-C5-C6 -45°; C4-C5-C6-C7 -42°; N2-C3-S12-C13 -54°", "delta_e_kcal_per_mol": 2.70}
{"conformer": "3", "shape": "N2-C3-C4-C5 -66°; C3-C4-C5-C6 -53°; C4-C5-C6-C7 -66°; N2-C3-S12-C13 53°", "delta_e_kcal_per_mol": 3.02}